**Geometry (calculated, isolated molecules, Å, at the energy minimum)**

**CCc1ncncc1C(=O)Oc1nnccc1S(C)(=O)=O, C12H12N4O4S**

33
C12H12N4O4S
C 1.2238 0.7670 -2.2253
C 0.7100 -0.3754 -1.5949
N 2.2882 0.6530 -3.0302
C -0.3473 2.4490 -3.1766
C -1.2444 -0.5226 2.3492
C -3.3965 -1.3074 2.9092
O 0.5193 1.2175 1.5279
C -2.2765 -0.5482 3.2557
H 1.5390 -1.3593 1.9098
H 1.4996 2.8350 -2.1339
H -4.2524 -1.3755 3.5645
N -3.4961 -2.0013 1.7812
H -0.7117 3.4699 -3.0801
O 0.0185 1.0427 3.9571
C 2.8139 -0.5579 -3.1894
H 0.1202 2.3420 -4.1544
C 1.4681 -0.8091 2.8440
H 1.0078 -2.4914 -1.3434
H 1.2191 -1.4570 3.6795
N 2.4163 -1.6965 -2.6202
H -2.2103 -0.0010 4.1850
N -2.4926 -1.9709 0.9020
H 0.1912 2.2530 -1.0928
H -1.1999 1.7757 -3.1164
H 2.3911 -0.2670 3.0410
O -1.3972 0.4436 -0.7960
C 0.6605 2.1446 -2.0673
S 0.2231 0.4265 2.6828
H 3.6674 -0.6250 -3.8509
C -1.4243 -1.2553 1.1736
C 1.3605 -1.5855 -1.8182
O -0.4091 -1.2982 0.2504
C -0.4790 -0.3151 -0.7228

Rotational constants (GHz): 0.500, 0.198, 0.185

**CCc1ncncc1NC(=O)[C@@H]1C[C@@H](OC)[C@H]1Cl, C12H16ClN3O2**

34
C12H16ClN3O2
C -0.6560 -0.0729 -3.1258
H -2.2720 0.0826 -1.7129
H 2.3659 1.3215 -2.5384
H 1.0115 -1.1394 1.5401
H -0.6558 0.3084 -0.6087
H 2.5904 0.9466 2.2598
C -0.7431 -0.1686 5.0252
H -2.6841 -0.5780 -3.2825
N 0.2275 0.6136 -0.9843
C 1.5740 1.2290 2.5227
C -1.9235 -0.5854 -2.5049
C 0.3292 -0.3915 1.9395
H 1.5596 2.2101 2.9862
H -0.9726 -2.0479 -1.1969
H -1.2067 -1.0229 4.5316
H 1.4221 -0.5688 3.9024
C -1.7451 -2.0051 -1.9645
N 1.6354 0.7419 -4.3856
H -2.6720 -2.3701 -1.5262
H 0.0152 -0.5243 5.7271
C 0.5950 0.2000 -5.0070
C 1.1489 1.0369 -0.0614
H -0.2787 1.6218 1.4410
H -1.4570 -2.6748 -2.7728
C 0.8306 0.1347 3.3124
C 0.3889 0.4821 -2.3710
O 2.2830 1.3798 -0.3275
N -0.5415 -0.2117 -4.4466
H 0.6736 0.0823 -6.0790
H -1.5013 0.3882 5.5666
O -0.1667 0.7291 4.0908
Cl -1.3166 -1.0311 1.7664
C 0.6105 0.9989 1.3460
C 1.5315 0.8848 -3.0620

Rotational constants (GHz): 0.789, 0.205, 0.168

**CCc1ncncc1NC(=O)[C@@H]1C[C@H](OC)[C@@H]1Cl, C12H16ClN3O2**

34
C12H16ClN3O2
H 0.6266 1.1328 -2.1257
O -3.2891 0.6426 -2.7620
Cl -2.0762 -0.4881 -0.2358
O -0.0372 2.6036 0.4544
H 2.5012 -1.6464 0.4071
C 2.6380 0.4440 4.2227
H 1.0953 -0.2820 -0.0111
C -0.2373 1.1844 -1.4593
H -2.0395 2.3728 -1.2747
H 0.0785 -2.0595 1.1365
H 0.9850 -3.5601 0.9198
N 1.0319 0.5831 0.4964
H -3.3053 -0.6839 -4.3553
C -3.7002 -0.5816 -3.3402
H -1.4607 0.5771 -3.6911
C 1.5733 0.5690 1.7895
H 3.0690 0.3868 5.2127
N 2.1013 1.6055 3.8687
C 2.2352 -1.8678 1.4447
C 2.1781 -0.6066 2.2582
C -1.3716 2.0302 -2.0618
H -4.7847 -0.5706 -3.3741
H -0.6219 -0.9999 -1.9973
H 3.0417 -2.4718 1.8540
C -1.9111 0.7531 -2.7052
C -1.1054 -0.0856 -1.6658
H 0.7019 -2.9187 2.5392
N 2.7062 -0.6606 3.4808
C 1.5672 1.6691 2.6466
H 1.1241 2.6027 2.3418
C 0.9193 -2.6463 1.5081
H -1.1052 2.8562 -2.7127
H -3.3687 -1.4307 -2.7378
C 0.2403 1.5475 -0.0714

Rotational constants (GHz): 0.825, 0.204, 0.178

**CCc1ncncc1SC[C@@H]1C[C@@H]1C, C11H16N2S**

30
C11H16N2S
H 2.7514 1.6989 -0.0673
C 2.2209 -0.1453 -1.1149
H -0.0255 2.1332 -1.8000
H -2.2975 -1.3337 1.7175
H -4.2371 -0.8294 0.2165
H -1.3994 -1.9645 0.3260
H -2.0272 3.1006 1.6572
C 1.1900 -1.2333 -1.1942
C 1.7080 0.4768 1.4125
H 4.4154 -0.0529 -0.7185
H -3.3330 -1.4663 -1.1637
H 0.9852 -1.6726 -0.2184
C -1.6954 0.1462 0.3523
H 1.5322 -2.0366 -1.8484
H 2.3273 0.7638 2.2624
N -0.9885 2.7731 -0.0871
H 1.4235 -0.5650 1.5581
C 2.4710 0.6724 0.1297
C -3.4699 -1.5407 -0.0856
H 3.5113 -1.2652 0.2978
H 0.8018 1.0807 1.4397
C -0.9285 0.4800 -0.7722
H -3.8212 -2.5448 0.1451
S -0.3817 -0.7136 -1.9543
C -1.7108 2.3468 0.9484
N -2.0866 1.0970 1.2109
H 2.3611 0.3833 -2.0490
C -2.1572 -1.2487 0.6416
C -0.6102 1.8233 -0.9427
C 3.4707 -0.3637 -0.2993

Rotational constants (GHz): 0.851, 0.510, 0.414

**CCc1nn[nH]c1NO, C4H8N4O**

17
C4H8N4O
C 0.1415 -0.3941 -0.6351
C -0.3761 0.8629 -0.4392
H -0.8180 -1.5810 0.8385
H 0.0288 -2.4768 -0.4055
C 0.0949 -1.5997 0.2374
H 2.2253 -1.7502 0.5555
H 1.3821 -0.8536 1.8160
H -1.8897 3.1299 0.6831
N 0.0101 1.5695 -1.5180
H -1.5588 0.7109 1.1341
N 0.7180 0.8002 -2.3692
H 1.2631 -2.6148 1.7589
C 1.3144 -1.7134 1.1499
H -0.2590 2.5013 -1.7764
N -1.0469 1.4378 0.6466
O -2.0413 2.3461 0.1489
N 0.8117 -0.3751 -1.8255

Rotational constants (GHz): 2.343, 1.370, 0.930

**CCc1nn[nH]c1SCS[C@@H](C)Cl, C7H12ClN3S2**

25
C7H12ClN3S2
H 2.9779 0.7314 -2.4520
C 1.5704 -1.2984 -1.1899
H 0.0459 0.8307 2.7910
H 0.2888 -0.8478 2.2626
S -1.9424 -0.1711 1.9174
H -4.5158 1.1217 2.2816
C -3.9991 1.5107 1.4067
C 0.5612 -0.6310 -0.5292
H -4.3419 2.5254 1.2201
C -0.1619 0.1076 2.0038
H -1.5115 -1.1027 -0.6171
C -2.5027 1.5110 1.6319
H 4.5397 -0.0916 -2.4466
C 3.0356 -1.0385 -1.2029
H 3.3060 -0.4970 -0.2957
N 1.0005 -2.2810 -1.9429
H 3.5527 -1.9975 -1.1829
Cl -2.0904 2.5903 3.0081
C 3.4619 -0.2447 -2.4364
H -4.2418 0.8898 0.5451
N -0.5709 -1.2595 -0.9419
H -1.9600 1.9173 0.7818
N -0.2936 -2.2650 -1.7737
H 3.1799 -0.7765 -3.3432
S 0.6114 0.7664 0.5040

Rotational constants (GHz): 1.187, 0.265, 0.235